**Computed geometry and vibrations of C/N=C(\CC(C)(C)C)[Si](C)(C)C, C10H23NSi (isolated molecules, Å, at the energy minimum)**

35
C/N=C(\CC(C)(C)C)[Si](C)(C)C C10H23NSi
C -2.122 2.014 -0.701
N -1.339 0.912 -1.232
C -0.242 0.514 -0.694
C 0.412 1.094 0.546
C 0.022 0.428 1.886
C 0.762 1.163 3.002
C 0.436 -1.041 1.905
C -1.481 0.523 2.135
Si 0.519 -0.857 -1.772
C -0.606 -2.347 -1.749
C 2.241 -1.326 -1.204
C 0.634 -0.182 -3.506
H -1.643 2.595 0.088
H -2.372 2.676 -1.530
H -3.059 1.615 -0.314
H 1.495 0.995 0.435
H 0.202 2.163 0.623
H 0.467 2.212 3.042
H 0.540 0.712 3.971
H 1.841 1.119 2.848
H 0.174 -1.492 2.863
H -0.068 -1.608 1.122
H 1.513 -1.145 1.768
H -1.811 1.561 2.176
H -2.045 0.014 1.353
H -1.728 0.055 3.089
H -0.252 -3.109 -2.445
H -1.611 -2.049 -2.051
H -0.669 -2.801 -0.760
H 2.685 -2.014 -1.926
H 2.246 -1.820 -0.234
H 2.893 -0.453 -1.144
H 1.008 -0.939 -4.197
H 1.307 0.676 -3.551
H -0.350 0.143 -3.844

Frequencies (harmonic, cm-1): 34, 42, 101, 124, 133, 143, 148, 163, 172, 176, 191, 198, 209, 242, 248, 272, 284, 303, 322, 334, 375, 391, 418, 426, 440, 572, 632, 678, 697, 704, 725, 755, 767, 784, 862, 865, 870, 894, 931, 952, 954, 961, 981, 1047, 1061, 1100, 1120, 1152, 1223, 1238, 1277, 1281, 1284, 1291, 1318, 1341, 1401, 1402, 1427, 1429, 1455, 1461, 1462, 1467, 1469, 1475, 1480, 1487, 1492, 1493, 1500, 1506, 1513, 1521, 1526, 1646, 3021, 3023, 3026, 3028, 3029, 3029, 3030, 3033, 3069, 3099, 3100, 3101, 3102, 3102, 3106, 3108, 3109, 3110, 3113, 3115, 3121, 3127, 3129
Zero-point energy: 195.4 kcal/mol
Entropy at 298.15 K (vibrations below 60 cm^-1 counted as 60): 546.1 J/(mol K)
Rotational constants (GHz): 1.045, 0.566, 0.460